Computed conformers (gas phase, atoms numbered as in the SMILES, hydrogens last, machine-learned potential, ±0.4 kJ/mol)

**CS[C@@H]1S[C@@H](NO)NC(N)(N)[C@@H]1S(N)(=O)=O**

conformer: shape | energy above the lowest (kJ/mol)
1: C1-S2-C3-S4 -123°; S4-C5-N6-O7 -167°; C5-N6-O7-H23 -98°; N8-C9-N10-H25 62°; N8-C9-N11-H27 -172° | 0.00
2: C1-S2-C3-S4 -159°; S4-C5-N6-O7 45°; C5-N6-O7-H23 104°; N8-C9-N10-H25 177°; N8-C9-N11-H27 -83°; S2 on C3 axial; N6 on C5 equatorial; N10 on C9 axial; N11 on C9 equatorial; S13 on C12 equatorial; hydrogen bond N10-H···O15 2.13 Å; hydrogen bond N14-H···N11 2.17 Å | 3.23
3: C1-S2-C3-S4 -65°; S4-C5-N6-O7 76°; C5-N6-O7-H23 -118°; N8-C9-N10-H25 67°; N8-C9-N11-H27 180°; S2 on C3 axial; N6 on C5 equatorial; N10 on C9 equatorial; N11 on C9 axial; S13 on C12 equatorial; hydrogen bond N11-H···O15 2.15 Å | 6.73
4: C1-S2-C3-S4 31°; S4-C5-N6-O7 -155°; C5-N6-O7-H23 -111°; N8-C9-N10-H25 -39°; N8-C9-N11-H27 -176°; S2 on C3 axial; N6 on C5 equatorial; N10 on C9 equatorial; N11 on C9 axial; S13 on C12 equatorial; hydrogen bond N11-H···O16 2.17 Å | 7.28
5: C1-S2-C3-S4 -76°; S4-C5-N6-O7 62°; C5-N6-O7-H23 -53°; N8-C9-N10-H25 73°; N8-C9-N11-H27 54°; S2 on C3 axial; N6 on C5 equatorial; N10 on C9 equatorial; N11 on C9 axial; S13 on C12 equatorial; hydrogen bond N11-H···O15 2.11 Å | 10.54

**CS[C@@H]1S[C@@H](NO)NC(N)(N)[C@H]1S(N)(=O)=O**

1: C1-S2-C3-S4 59°; S4-C5-N6-O7 76°; C5-N6-O7-H23 -110°; N8-C9-N10-H25 -51°; N8-C9-N11-H27 177°; hydrogen bond N11-H···O15 2.26 Å | 0.00
2: C1-S2-C3-S4 -124°; S4-C5-N6-O7 -154°; C5-N6-O7-H23 -109°; N8-C9-N10-H25 176°; N8-C9-N11-H27 -53°; hydrogen bond N10-H···O16 2.26 Å | 5.69
3: C1-S2-C3-S4 -110°; S4-C5-N6-O7 72°; C5-N6-O7-H23 -115°; N8-C9-N10-H25 41°; N8-C9-N11-H27 -76°; hydrogen bond N10-H···O15 2.23 Å; hydrogen bond N14-H···N10 2.18 Å | 6.14
4: C1-S2-C3-S4 -61°; S4-C5-N6-O7 77°; C5-N6-O7-H23 -115°; N8-C9-N10-H25 56°; N8-C9-N11-H27 -53°; S2 on C3 axial; N6 on C5 equatorial; N10 on C9 axial; N11 on C9 equatorial; S13 on C12 axial; hydrogen bond N8-H···O16 2.23 Å | 11.05
5: C1-S2-C3-S4 -68°; S4-C5-N6-O7 56°; C5-N6-O7-H23 131°; N8-C9-N10-H25 64°; N8-C9-N11-H27 57° | 19.14

**CS[C@@H]1S[C@H](NO)NC(N)(N)[C@H]1S(N)(=O)=O**

1: C1-S2-C3-S4 -108°; S4-C5-N6-O7 159°; C5-N6-O7-H23 109°; N8-C9-N10-H25 55°; N8-C9-N11-H27 -52°; S2 on C3 equatorial; N6 on C5 equatorial; N10 on C9 equatorial; N11 on C9 axial; S13 on C12 equatorial; hydrogen bond N10-H···O16 2.04 Å | 0.00
2: C1-S2-C3-S4 -103°; S4-C5-N6-O7 159°; C5-N6-O7-H23 108°; N8-C9-N10-H25 57°; N8-C9-N11-H27 -52°; S2 on C3 equatorial; N6 on C5 equatorial; N10 on C9 equatorial; N11 on C9 axial; S13 on C12 equatorial; hydrogen bond N10-H···O16 2.05 Å | 3.38
3: C1-S2-C3-S4 -109°; S4-C5-N6-O7 179°; C5-N6-O7-H23 -121°; N8-C9-N10-H25 -72°; N8-C9-N11-H27 -172°; S2 on C3 equatorial; N6 on C5 equatorial; N10 on C9 axial; N11 on C9 equatorial; S13 on C12 equatorial; hydrogen bond N11-H···O16 2.03 Å | 6.51
4: C1-S2-C3-S4 -85°; S4-C5-N6-O7 61°; C5-N6-O7-H23 122°; N8-C9-N10-H25 -53°; N8-C9-N11-H27 -78°; S2 on C3 equatorial; N6 on C5 equatorial; N10 on C9 equatorial; N11 on C9 axial; S13 on C12 equatorial; hydrogen bond N10-H···O16 2.04 Å | 13.05